## Tautomeric equilibria (calculated, gas phase, 298.15 K, from a machine-learned potential, ±0.5 kcal/mol)

tautomer A: tautomer B; ΔH (A to B) (kcal/mol); ΔG (A to B) (kcal/mol)
- CN(C)N1CCC(C(=O)O)C1: CN(C)N1CCC(=C(O)O)C1; 25.1; 24.3
- CN(C)N1CCC(C(N)=O)C1: CN(C)N1CCC(C(=N)O)C1; 13.6; 13.8
- CN(C)N1CCC(C(N)=O)C1: CN(C)N1CCC(=C(N)O)C1; 24.7; 24.3
- CN(C)N1CCC(C=O)C1: CN(C)N1CCC(=CO)C1; 7.9; 8.3
- CN(C)N1CCC([N+](=O)[O-])C1: CN(C)N1CCC(=[N+]([O-])O)C1; 10.9; 10.6